Conformers of CC[C@@H]1C=C[C@@H](c2ccc(C#N)cc2)C=C1 (calculated, gas phase, atoms numbered as in the SMILES, hydrogens last, from a machine-learned potential, ±0.1 kcal/mol)

{"conformer": "1", "shape": "C1-C2-C3-C4 63°; C5-C6-C7-C8 -118°", "energy_above_the_lowest_kcal_per_mol": 0.00}
{"conformer": "2", "shape": "C1-C2-C3-C4 -171°; C5-C6-C7-C8 -118°", "energy_above_the_lowest_kcal_per_mol": 0.44}